## Proton affinities (calculated, gas phase, 298.15 K, ±0.5 kcal/mol)

### CC(C)C(O)C(=O)OCCl

ion formed               atom  proton affinity (kcal/mol)
CC(C)C(O)C(=[OH+])OCCl   O     199.4
CC(C)C([OH2+])C(=O)OCCl  O     192.3
CC(C)C(O)C(=O)[OH+]CCl   O     181.5

### CCc1nc(C)cc(S(C)(=O)=O)n1

ion formed                     atom  proton affinity (kcal/mol)
CCc1nc(C)cc(S(C)(=O)=O)[nH+]1  N     216.5
CCc1nc(S(C)(=O)=O)cc(C)[nH+]1  N     215.7
CCc1nc(C)cc(S(C)(=O)=[OH+])n1  O     199.5

### NC1=CC1C1CC1

ion formed         atom  proton affinity (kcal/mol)
[NH3+]C1=CC1C1CC1  N     201.2

### CP(C)c1ncon1

ion formed        atom  proton affinity (kcal/mol)
C[PH+](C)c1ncon1  P     216.0
CP(C)c1noc[nH+]1  N     204.5
CP(C)c1nco[nH+]1  N     200.9

### CCC=CCN(C)C

ion formed       atom  proton affinity (kcal/mol)
CCC=CC[NH+](C)C  N     231.7

### O=C(Cc1ccco1)CC(O)CCl

ion formed                 atom  proton affinity (kcal/mol)
OC(CCl)CC(=[OH+])Cc1ccco1  O     207.0

### COC(=O)c1cnc(C=O)nc1

ion formed                atom  proton affinity (kcal/mol)
COC(=O)c1cnc(C=O)[nH+]c1  N     212.2
COC(=O)c1cnc(C=[OH+])nc1  O     195.8
COC(=[OH+])c1cnc(C=O)nc1  O     186.7
C[OH+]C(=O)c1cnc(C=O)nc1  O     165.0